## Electron affinities of radicals (computed, isolated molecules, 298.15 K, machine-learned potential, ±1.9 kJ/mol)

radical	anion	electron affinity (kJ/mol)
CC#C[CH]C(=O)S	CC#C[CH-]C(=O)S	216
CC(=O)[CH]CC(=O)S	CC(=O)[CH-]CC(=O)S	218
CC(=O)C[CH]C(=O)S	CC(=O)C[CH-]C(=O)S	241
CC#CCC(=O)[S]	CC#CCC(=O)[S-]	281
CC(=O)CCC(=O)[S]	CC(=O)CCC(=O)[S-]	297